Calculated conformers (gas phase, atoms numbered as in the SMILES, hydrogens last, ±0.1 kcal/mol):

CO[C@]1(C)C[C@H](N(C)c2nonc2Br)CO1:

conformer,shape,relative energy (kcal/mol)
1,C1-O2-C3-C4 -60°; C5-C6-N7-C8 -41°; C6-N7-C9-N10 -137°,0.00
2,C1-O2-C3-C4 -59°; C5-C6-N7-C8 -68°; C6-N7-C9-N10 138°,0.49
3,C1-O2-C3-C4 -58°; C5-C6-N7-C8 -170°; C6-N7-C9-N10 10°,1.05
4,C1-O2-C3-C4 -59°; C5-C6-N7-C8 60°; C6-N7-C9-N10 -12°,1.52
5,C1-O2-C3-C4 -62°; C5-C6-N7-C8 -81°; C6-N7-C9-N10 -158°,3.37

CO[C@]1(C)C[C@@H](N(C)c2nonc2Br)CO1:

conformer,shape,relative energy (kcal/mol)
1,C1-O2-C3-C4 -62°; C5-C6-N7-C8 -56°; C6-N7-C9-N10 8°,0.00
2,C1-O2-C3-C4 -59°; C5-C6-N7-C8 51°; C6-N7-C9-N10 133°,0.01
3,C1-O2-C3-C4 -62°; C5-C6-N7-C8 57°; C6-N7-C9-N10 -10°,0.57
4,C1-O2-C3-C4 -60°; C5-C6-N7-C8 175°; C6-N7-C9-N10 -13°,1.27
5,C1-O2-C3-C4 -60°; C5-C6-N7-C8 -73°; C6-N7-C9-N10 -11°,1.54

OCc1nc(NCc2n[nH]c3ncccc23)n[nH]1:

conformer,shape,relative energy (kcal/mol)
1,H19-O1-C2-C3 -80°; O1-C2-C3-N4 163°; N4-C5-N6-C7 159°; C5-N6-C7-C8 -79°; N6-C7-C8-N9 -92°,0.00
2,H19-O1-C2-C3 177°; O1-C2-C3-N4 -179°; N4-C5-N6-C7 -31°; C5-N6-C7-C8 -71°; N6-C7-C8-N9 -87°,0.26
3,H19-O1-C2-C3 -33°; O1-C2-C3-N4 23°; N4-C5-N6-C7 -37°; C5-N6-C7-C8 -74°; N6-C7-C8-N9 -92°; hydrogen bond O1-H···N4 2.24 Å,0.63
4,H19-O1-C2-C3 176°; O1-C2-C3-N4 177°; N4-C5-N6-C7 162°; C5-N6-C7-C8 170°; N6-C7-C8-N9 126°,0.71
5,H19-O1-C2-C3 40°; O1-C2-C3-N4 -52°; N4-C5-N6-C7 -35°; C5-N6-C7-C8 -71°; N6-C7-C8-N9 -88°,0.99

CN(C)[C@H]1CC[C@H]2C[C@H](OC(F)(F)F)O[C@H]2C1:

conformer,shape,relative energy (kcal/mol)
1,C1-N2-C4-C5 -67°; C8-C9-O10-C11 -175°; C9-O10-C11-F12 -162°,0.00
2,C1-N2-C4-C5 69°; C8-C9-O10-C11 166°; C9-O10-C11-F12 -56°,0.09
3,C1-N2-C4-C5 169°; C8-C9-O10-C11 161°; C9-O10-C11-F12 59°,0.19
4,C1-N2-C4-C5 -72°; C8-C9-O10-C11 163°; C9-O10-C11-F12 61°,0.28
5,C1-N2-C4-C5 68°; C8-C9-O10-C11 106°; C9-O10-C11-F12 -58°,1.09

CN(C)[C@H]1CC[C@H]2C[C@H](OC(F)(F)F)O[C@@H]2C1:

conformer,shape,relative energy (kcal/mol)
1,C1-N2-C4-C5 57°; C8-C9-O10-C11 168°; C9-O10-C11-F12 -175°,0.00
2,C1-N2-C4-C5 72°; C8-C9-O10-C11 162°; C9-O10-C11-F12 61°; N2 on C4 axial; C8 on C7 equatorial; O15 on C16 equatorial,0.00
3,C1-N2-C4-C5 -61°; C8-C9-O10-C11 168°; C9-O10-C11-F12 -175°,0.14
4,C1-N2-C4-C5 178°; C8-C9-O10-C11 109°; C9-O10-C11-F12 -179°,0.62
5,C1-N2-C4-C5 -61°; C8-C9-O10-C11 110°; C9-O10-C11-F12 -58°,0.76

CN(C)[C@H]1CC[C@@H]2C[C@H](OC(F)(F)F)O[C@H]2C1:

conformer,shape,relative energy (kcal/mol)
1,C1-N2-C4-C5 161°; C8-C9-O10-C11 161°; C9-O10-C11-F12 -60°; N2 on C4 equatorial; C8 on C7 equatorial; O15 on C16 equatorial,0.00
2,C1-N2-C4-C5 -55°; C8-C9-O10-C11 161°; C9-O10-C11-F12 -59°; N2 on C4 equatorial; C8 on C7 equatorial; O15 on C16 equatorial,0.26
3,C1-N2-C4-C5 159°; C8-C9-O10-C11 101°; C9-O10-C11-F12 -176°; N2 on C4 equatorial; C8 on C7 equatorial; O15 on C16 equatorial,1.35
4,C1-N2-C4-C5 -57°; C8-C9-O10-C11 101°; C9-O10-C11-F12 64°; N2 on C4 equatorial; C8 on C7 equatorial; O15 on C16 equatorial,1.59
5,C1-N2-C4-C5 159°; C8-C9-O10-C11 -85°; C9-O10-C11-F12 -76°; N2 on C4 equatorial; C8 on C7 equatorial; O15 on C16 equatorial,3.60